Geometry and vibrations, computed (gas phase, Å, at the energy minimum)

CCN(C)c1cc(Cc2cc(F)nc3cn(C#N)nc23)nnc1F, C15H13F2N7

Harmonic vibrations (cm^-1): 14, 30, 44, 55, 78, 84, 98, 103, 126, 140, 161, 179, 190, 223, 233, 237, 272, 318, 337, 349, 400, 404, 409, 429, 441, 477, 485, 503, 509, 531, 560, 578, 604, 614, 618, 636, 672, 688, 717, 733, 765, 773, 800, 808, 825, 867, 874, 888, 904, 948, 969, 981, 998, 1052, 1092, 1095, 1115, 1144, 1166, 1170, 1183, 1191, 1217, 1236, 1250, 1276, 1301, 1318, 1330, 1360, 1368, 1382, 1386, 1411, 1418, 1436, 1456, 1476, 1478, 1488, 1498, 1502, 1504, 1508, 1523, 1542, 1576, 1601, 1613, 1633, 1671, 2314, 3040, 3042, 3066, 3068, 3102, 3123, 3124, 3127, 3135, 3159, 3214, 3232, 3285
Zero-point energy: 172.5 kcal/mol
Entropy at 298.15 K (vibrations below 60 cm^-1 counted as 60): 624.9 J/(mol K)
Rotational constants (GHz): 0.310, 0.186, 0.129

37
CCN(C)c1cc(Cc2cc(F)nc3cn(C#N)nc23)nnc1F C15H13F2N7
H -2.45 1.08 -2.16
N -1.10 2.80 0.90
C 0.94 0.99 4.25
C 0.47 -1.75 -1.45
N 0.04 2.15 0.54
F 0.69 -4.11 -1.46
C 1.87 0.56 3.24
N -2.51 3.88 -0.88
C 2.56 0.47 0.82
H -1.81 -3.24 -1.74
C 1.66 0.90 1.94
H -0.22 0.28 -2.93
H -2.92 -0.58 -1.76
H 2.67 1.29 0.11
H -0.83 -3.68 -3.14
C -1.04 -0.43 -2.81
C -2.08 0.11 -1.83
F 1.24 0.61 5.49
C 2.00 -0.75 0.12
C 0.49 1.68 1.70
C -1.85 3.39 -0.06
H 2.72 -0.03 3.55
H 3.54 0.20 1.22
N -0.49 -1.72 -2.42
H -1.65 0.23 -0.84
C 1.06 -2.94 -0.94
C 1.02 -0.61 -0.86
H 0.68 0.38 -1.12
N 1.97 -3.02 -0.02
N -0.13 1.69 4.10
C -1.36 -2.87 -2.66
N 2.46 -1.91 0.55
C -1.38 2.77 2.24
C -0.36 2.04 2.79
H -2.16 -2.54 -3.32
H -1.48 -0.56 -3.79
H -2.25 3.25 2.64

CCN(C)c1cc(S(N)(=O)=O)nc(C(F)(F)C/C(CCO)=N\O)n1, C12H19F2N5O4S

Harmonic vibrations (cm^-1): 16, 31, 42, 48, 63, 70, 82, 90, 98, 109, 138, 147, 154, 168, 195, 201, 218, 226, 235, 242, 260, 284, 294, 305, 314, 319, 340, 350, 379, 412, 416, 430, 443, 472, 494, 513, 514, 550, 580, 599, 618, 627, 637, 661, 665, 684, 728, 798, 802, 817, 823, 853, 868, 871, 926, 941, 954, 961, 996, 1019, 1043, 1069, 1083, 1100, 1107, 1114, 1135, 1141, 1151, 1176, 1190, 1196, 1214, 1222, 1228, 1264, 1277, 1289, 1312, 1344, 1356, 1383, 1390, 1396, 1411, 1419, 1428, 1434, 1437, 1451, 1461, 1463, 1477, 1488, 1500, 1505, 1509, 1510, 1523, 1562, 1586, 1598, 1640, 1714, 3030, 3036, 3043, 3046, 3064, 3069, 3087, 3106, 3110, 3119, 3126, 3130, 3147, 3165, 3244, 3383, 3648, 3730, 3838
Zero-point energy: 210.9 kcal/mol
Entropy at 298.15 K (vibrations below 60 cm^-1 counted as 60): 699.3 J/(mol K)
Rotational constants (GHz): 0.298, 0.188, 0.135

43
CCN(C)c1cc(S(N)(=O)=O)nc(C(F)(F)C/C(CCO)=N\O)n1 C12H19F2N5O4S
C -0.33 -1.08 -0.05
C -1.30 0.77 4.46
H 2.22 -0.19 -4.86
O 2.03 -0.63 2.50
H 0.94 -2.52 2.04
N 1.17 -0.76 -3.19
H 0.11 -2.43 -3.93
C -1.40 -0.53 3.67
O 0.09 3.69 -0.64
H 2.64 0.10 2.65
C 0.51 0.93 -1.57
H -1.64 2.59 1.97
H -2.02 3.70 0.70
H -0.47 1.17 -4.31
H -2.15 -0.42 2.89
F -2.14 -2.03 1.07
O -1.00 1.89 3.65
H 0.55 1.45 -5.72
C -0.04 1.12 -0.33
H 0.83 1.78 -2.15
H -1.75 -1.33 4.34
C 0.62 -0.41 -2.00
N 0.20 -1.42 -1.21
H 1.97 1.09 -3.70
C 1.48 0.25 -4.19
H -0.58 -3.02 2.79
S -0.06 2.73 0.41
N -1.56 2.85 0.99
F -0.64 -3.39 0.29
C -0.12 -0.95 3.02
O 0.88 2.66 1.48
C -0.80 -2.19 0.88
H -0.21 -0.12 -5.48
C 1.11 -2.14 -3.62
N 0.89 -0.19 3.20
H 1.80 -2.27 -4.45
H -0.56 0.67 5.25
N -0.49 0.14 0.46
H -2.27 0.98 4.92
H 1.41 -2.80 -2.80
C 0.26 0.72 -4.97
C -0.09 -2.23 2.22
H -0.10 1.77 3.32

CCN(C)c1cc[nH]c1C(C)C, C10H18N2

Harmonic vibrations (cm^-1): 35, 40, 93, 126, 127, 151, 216, 229, 235, 247, 268, 276, 306, 346, 401, 438, 466, 516, 560, 584, 664, 678, 700, 759, 821, 851, 882, 892, 923, 932, 970, 1029, 1066, 1081, 1085, 1088, 1120, 1141, 1157, 1173, 1196, 1201, 1227, 1287, 1307, 1335, 1358, 1360, 1394, 1401, 1416, 1420, 1438, 1455, 1490, 1493, 1495, 1496, 1498, 1501, 1507, 1511, 1516, 1522, 1529, 1642, 2940, 2960, 3024, 3026, 3039, 3058, 3062, 3072, 3093, 3102, 3118, 3118, 3120, 3122, 3126, 3243, 3270, 3685
Zero-point energy: 168.5 kcal/mol
Entropy at 298.15 K (vibrations below 60 cm^-1 counted as 60): 476.3 J/(mol K)
Rotational constants (GHz): 1.149, 0.740, 0.636

30
CCN(C)c1cc[nH]c1C(C)C C10H18N2
H 1.54 0.29 2.22
C -1.63 1.66 1.94
C 0.38 0.73 -2.10
H -1.35 2.72 1.87
H 0.49 2.98 0.14
H 1.29 -2.20 1.01
C -1.61 -1.61 -1.72
H -1.96 -2.62 -1.52
C 1.70 -2.08 0.01
H 1.04 2.85 -2.29
H 0.18 -3.25 -0.96
C -0.09 0.05 -0.93
C 0.60 -2.25 -1.03
H -2.42 -0.91 -1.54
N -0.51 -1.31 -0.82
C -0.08 0.94 0.11
C -0.47 0.76 1.54
H 0.50 0.32 -3.09
H 2.47 -2.83 -0.15
H -0.79 -0.28 1.61
N 0.39 2.13 -0.39
H 1.09 1.98 2.43
C 0.67 2.01 -1.72
H -1.93 1.47 2.97
H -2.49 1.50 1.29
C 0.72 0.96 2.48
H 2.15 -1.09 -0.07
H -1.32 -1.55 -2.77
H 0.43 0.76 3.51
H 1.02 -2.14 -2.04

CCN(C)c1ccc(C=O)nc1, C9H12N2O

Harmonic vibrations (cm^-1): 46, 76, 97, 125, 164, 187, 214, 222, 293, 319, 357, 403, 437, 482, 511, 539, 595, 649, 734, 751, 800, 844, 857, 905, 912, 983, 1011, 1024, 1027, 1097, 1112, 1142, 1151, 1196, 1249, 1272, 1314, 1325, 1341, 1387, 1397, 1406, 1416, 1452, 1468, 1497, 1501, 1505, 1522, 1533, 1544, 1604, 1629, 1749, 2969, 3002, 3041, 3065, 3080, 3101, 3122, 3127, 3140, 3196, 3205, 3224
Zero-point energy: 125.3 kcal/mol
Entropy at 298.15 K (vibrations below 60 cm^-1 counted as 60): 445.5 J/(mol K)
Rotational constants (GHz): 2.433, 0.486, 0.426

24
CCN(C)c1ccc(C=O)nc1 C9H12N2O
H -1.93 -1.26 -0.47
C -0.70 -1.76 1.62
H -0.42 2.98 -3.67
H 0.94 -0.47 3.10
H 2.53 -0.43 0.48
C -0.86 1.38 -2.27
H 2.29 -1.84 1.51
H 1.19 0.95 2.12
H -0.37 -2.08 2.61
C -0.36 0.11 0.12
N -0.11 -0.47 1.34
C 0.36 1.24 -0.34
H 3.23 -0.47 2.10
C 1.10 -0.13 2.08
H -0.41 -2.53 0.89
C -1.36 -0.39 -0.74
H -2.37 -0.09 -2.61
O -1.92 1.82 -4.35
H 1.16 1.66 0.26
C 2.36 -0.76 1.51
N 0.11 1.86 -1.48
C -1.08 2.12 -3.53
C -1.61 0.26 -1.93
H -1.79 -1.70 1.64

CCN(C)c1ccc(S(=O)(=O)[C@@]2(F)C[C@H]3CCCN[C@H]3C2)c(N)c1, C17H26FN3O2S

Harmonic vibrations (cm^-1): 23, 30, 39, 52, 68, 89, 100, 121, 157, 171, 175, 191, 208, 225, 226, 247, 257, 267, 283, 293, 307, 326, 350, 361, 376, 388, 416, 438, 443, 460, 467, 477, 485, 515, 545, 561, 566, 592, 605, 623, 655, 657, 672, 722, 731, 764, 788, 795, 799, 826, 837, 853, 876, 876, 880, 911, 945, 964, 972, 976, 984, 1012, 1014, 1053, 1083, 1084, 1096, 1098, 1102, 1114, 1125, 1132, 1144, 1156, 1167, 1169, 1190, 1202, 1206, 1223, 1253, 1259, 1279, 1285, 1294, 1309, 1309, 1321, 1337, 1340, 1351, 1359, 1368, 1377, 1383, 1383, 1388, 1396, 1405, 1415, 1425, 1462, 1476, 1483, 1488, 1490, 1492, 1498, 1500, 1502, 1506, 1524, 1529, 1538, 1555, 1598, 1652, 1662, 3004, 3013, 3017, 3028, 3030, 3039, 3040, 3065, 3066, 3071, 3072, 3073, 3078, 3088, 3101, 3120, 3127, 3129, 3133, 3139, 3204, 3208, 3235, 3494, 3554, 3682
Zero-point energy: 267.9 kcal/mol
Entropy at 298.15 K (vibrations below 60 cm^-1 counted as 60): 654.2 J/(mol K)
Rotational constants (GHz): 0.594, 0.110, 0.104

50
CCN(C)c1ccc(S(=O)(=O)[C@@]2(F)C[C@H]3CCCN[C@H]3C2)c(N)c1 C17H26FN3O2S
C -5.12 -3.35 2.14
H -5.46 -3.94 3.00
H 2.32 1.06 -2.23
H 5.35 3.09 -0.56
H -5.31 0.53 0.38
C -4.89 -1.90 2.56
H 5.94 1.46 -0.25
C 1.42 1.61 0.08
C -1.48 -0.43 -0.65
H -5.88 -3.41 1.37
N -4.45 -1.05 1.46
C -2.80 -0.45 -0.18
C 2.57 2.31 -0.64
C -5.48 -0.52 0.59
H 3.66 -0.29 -0.72
H -4.17 -1.84 3.36
H 5.88 2.07 -2.70
H -0.09 -2.29 1.82
C -0.86 -1.76 1.27
H 0.52 1.55 -0.54
C -3.16 -1.09 1.01
H 3.64 2.19 -3.81
H -4.21 -3.79 1.76
N -1.21 0.28 -1.80
H 4.00 -0.26 1.00
H -0.37 0.02 -2.29
H -6.44 -0.61 1.10
C 3.47 0.25 0.21
H 3.86 3.50 -2.66
C 5.11 2.03 -0.69
C -2.15 -1.77 1.74
H -2.00 0.48 -2.39
S 1.18 -1.16 -0.35
H -2.37 -2.31 2.64
C 1.97 0.24 0.50
C 3.75 2.42 -2.75
H 4.91 0.65 -2.35
C 3.82 1.73 0.06
H -5.54 -1.06 -0.36
C 4.99 1.73 -2.18
H 1.16 2.13 1.00
O 1.33 -0.87 -1.76
O 1.77 -2.34 0.19
N 2.52 2.04 -2.07
H -3.55 0.06 -0.77
F 1.74 0.04 1.85
C -0.49 -1.09 0.10
H -5.81 -1.47 2.94
H 2.52 3.39 -0.51
H 3.87 2.17 1.06

CCN(C)c1cnncn1, C6H10N4

Harmonic vibrations (cm^-1): 67, 73, 111, 138, 201, 219, 270, 385, 392, 398, 510, 561, 566, 670, 791, 796, 800, 893, 927, 993, 997, 1035, 1051, 1102, 1116, 1148, 1191, 1212, 1263, 1304, 1343, 1373, 1394, 1416, 1441, 1472, 1488, 1499, 1503, 1509, 1512, 1540, 1571, 1615, 3022, 3041, 3069, 3093, 3114, 3130, 3142, 3146, 3193, 3208
Zero-point energy: 104.4 kcal/mol
Entropy at 298.15 K (vibrations below 60 cm^-1 counted as 60): 405.7 J/(mol K)
Rotational constants (GHz): 2.694, 0.988, 0.779

20
CCN(C)c1cnncn1 C6H10N4
C -0.18 -0.69 -0.51
C 2.00 0.20 0.06
C 0.06 0.47 1.61
H -0.75 -0.17 1.95
H -1.23 1.88 0.62
H 2.06 0.95 -0.73
H -3.25 -1.58 -0.96
H 0.84 0.46 2.38
H -0.84 2.30 2.29
N -1.47 -0.84 -0.22
H 2.49 0.60 0.95
H 1.33 -1.02 -2.07
C -2.19 -1.44 -1.17
C 0.30 -1.13 -1.77
N -1.79 -1.88 -2.35
N -0.49 -1.71 -2.65
C -0.44 1.88 1.37
H 2.55 -0.68 -0.26
H 0.37 2.53 1.03
N 0.64 -0.13 0.42